Computed bond strengths of COC(=O)c1ccc2ccc(SC)cc2n1 (gas phase, 298.15 K, from a machine-learned potential, ±0.03 eV)

| bond | radicals formed | bond dissociation enthalpy (eV) |
| --- | --- | --- |
| C-O | methyl radical ([CH3]) + CSc1ccc2ccc(C([O])=O)nc2c1 | 3.785 |
| C-O | methoxy radical (C[O]) + CSc1ccc2ccc([C]=O)nc2c1 | 4.346 |
| C-C | CO[C]=O + CSc1ccc2cc[c]nc2c1 | 4.302 |
| C-S | COC(=O)c1ccc2cc[c]cc2n1 + C[S] | 3.803 |
| C-S | COC(=O)c1ccc2ccc([S])cc2n1 + methyl radical ([CH3]) | 2.993 |
| C-H | [CH2]OC(=O)c1ccc2ccc(SC)cc2n1 + hydrogen atom ([H]) | 4.292 |
| C-H | COC(=O)c1[c]cc2ccc(SC)cc2n1 + hydrogen atom ([H]) | 4.993 |
| C-H | COC(=O)c1c[c]c2ccc(SC)cc2n1 + hydrogen atom ([H]) | 4.886 |
| C-H | COC(=O)c1ccc2[c]cc(SC)cc2n1 + hydrogen atom ([H]) | 4.899 |
| C-H | COC(=O)c1ccc2c[c]c(SC)cc2n1 + hydrogen atom ([H]) | 4.926 |
| C-H | [CH2]Sc1ccc2ccc(C(=O)OC)nc2c1 + hydrogen atom ([H]) | 4.107 |
| C-H | COC(=O)c1ccc2ccc(SC)[c]c2n1 + hydrogen atom ([H]) | 4.976 |